Computed bonds broken and formed (isolated molecules, 298.15 K, bond dissociation enthalpies in kcal/mol, ±0.5 kcal/mol)

CC(=O)CNC(=O)NCCl + methane (C) → ethane (CC) + O=CCNC(=O)NCCl; broken C-C in CC(=O)CNC(=O)NCCl 88.0, C-H in methane (C) 104.7; formed C-C in ethane (CC) 90.0, C-H in O=CCNC(=O)NCCl 92.0; ΔH 192.7 - 182.0 = 10.7 kcal/mol

CC1CN(O)CCO1 + ammonia (N) → hydroxylamine (NO) + CC1CNCCO1; broken O-N in CC1CN(O)CCO1 62.8, N-H in ammonia (N) 107.2; formed O-N in hydroxylamine (NO) 63.6, N-H in CC1CNCCO1 94.6; ΔH 170.0 - 158.2 = 11.8 kcal/mol

CC#CCOCOCc1ccc(C#N)cc1 + water (O) → CC#CO + COCOCc1ccc(C#N)cc1; broken C-C in CC#CCOCOCc1ccc(C#N)cc1 121.2, O-H in water (O) 118.6; formed C-O in CC#CO 120.5, C-H in COCOCc1ccc(C#N)cc1 97.3; ΔH 239.8 - 217.8 = 22.0 kcal/mol